## Calculated proton affinities (gas phase, 298.15 K, ±1.8 kJ/mol)

### NCCC(=O)CC(=O)O

| ion formed | atom | proton affinity (kJ/mol) |
| --- | --- | --- |
| [NH3+]CCC(=O)CC(=O)O | N | 955 |

### CC(=O)OC(C)Cl

| ion formed | atom | proton affinity (kJ/mol) |
| --- | --- | --- |
| CC(=[OH+])OC(C)Cl | O | 807 |
| CC(=O)[OH+]C(C)Cl | O | 730 |

### C=CCOCBr

| ion formed | atom | proton affinity (kJ/mol) |
| --- | --- | --- |
| C=CC[OH+]CBr | O | 774 |

### C#CCC=CS

| ion formed | atom | proton affinity (kJ/mol) |
| --- | --- | --- |
| C#CCC=C[SH2+] | S | 788 |

### CN(C)C(=S)CCN

| ion formed | atom | proton affinity (kJ/mol) |
| --- | --- | --- |
| CN(C)C(=S)CC[NH3+] | N | 975 |

### N=CC=CC(N)=O

| ion formed | atom | proton affinity (kJ/mol) |
| --- | --- | --- |
| NC(=O)C=CC=[NH2+] | N | 950 |
| N=CC=CC(N)=[OH+] | O | 902 |

### NNc1cnoc1

| ion formed | atom | proton affinity (kJ/mol) |
| --- | --- | --- |
| NNc1c[nH+]oc1 | N | 878 |
| [NH3+]Nc1cnoc1 | N | 840 |
| N[NH2+]c1cnoc1 | N | 835 |

### O=Cc1csc(Br)n1

| ion formed | atom | proton affinity (kJ/mol) |
| --- | --- | --- |
| O=Cc1csc(Br)[nH+]1 | N | 871 |
| [OH+]=Cc1csc(Br)n1 | O | 832 |

### COc1cc(OC)on1

| ion formed | atom | proton affinity (kJ/mol) |
| --- | --- | --- |
| COc1cc(OC)o[nH+]1 | N | 902 |
| COc1cc([OH+]C)no1 | O | 741 |
| COc1cc([OH+]C)on1 | O | 713 |